# Bonds broken and formed (computed, isolated molecules, 298.15 K, bond dissociation enthalpies in kJ/mol, machine-learned potential, ±2 kJ/mol)

c1ncc2n[nH]nc2n1 + ClCl (chlorine) -> Clc1ncc2n[nH]nc2n1 + Cl (hydrogen chloride)
Broken: C-H in c1ncc2n[nH]nc2n1 458.6, Cl-Cl in ClCl (chlorine) 242.0
Formed: C-Cl in Clc1ncc2n[nH]nc2n1 390.4, H-Cl in Cl (hydrogen chloride) 431.1
ΔH = 700.6 - 821.5 = -120.9 kJ/mol